Enthalpies of isomers, computed (gas phase, 298.15 K)

C4H5FO3 (±0.8 kJ/mol)

| isomer | ΔH relative to the lowest isomer listed (kJ/mol) |
| --- | --- |
| O=C(O)C[C@@H]1O[C@@H]1F | 0.0 |
| O=C(O)C[C@@H]1O[C@H]1F | 2.8 |

C7H17BO4 (±0.9 kJ/mol)

| isomer | ΔH relative to the lowest isomer listed (kJ/mol) |
| --- | --- |
| CC(C)(C)[C@@H](O)[C@@H](O)CB(O)O | 0.0 |
| CC(C)(C)[C@@H](O)[C@H](O)CB(O)O | 6.5 |

C7H10O2 (±1.7 kJ/mol)

| isomer | ΔH relative to the lowest isomer listed (kJ/mol) |
| --- | --- |
| C=C(C)CC(=O)C(C)=O | 0.0 |
| C#CC[C@@H](O)CC(C)=O | 90.1 |
| COCC1C=COC=C1 | 105.0 |
| CC(=O)C/C=C/[C@@H]1CO1 | 108.2 |